Conformers (calculated, gas phase, atoms numbered as in the SMILES, hydrogens last, machine-learned potential, ±0.004 eV)

**OCn1cnc(SCc2onnc2OC(F)(F)F)c1**

conformer,shape,relative energy (eV)
1,H20-O1-C2-N3 59°; O1-C2-N3-C4 -114°; N5-C6-S7-C8 53°; C6-S7-C8-C9 70°; S7-C8-C9-O10 74°,0.000
2,H20-O1-C2-N3 66°; O1-C2-N3-C4 80°; N5-C6-S7-C8 65°; C6-S7-C8-C9 69°; S7-C8-C9-O10 90°,0.006
3,H20-O1-C2-N3 -55°; O1-C2-N3-C4 119°; N5-C6-S7-C8 -72°; C6-S7-C8-C9 -49°; S7-C8-C9-O10 95°,0.021
4,H20-O1-C2-N3 -58°; O1-C2-N3-C4 -64°; N5-C6-S7-C8 54°; C6-S7-C8-C9 74°; S7-C8-C9-O10 76°,0.025
5,H20-O1-C2-N3 64°; O1-C2-N3-C4 -115°; N5-C6-S7-C8 -51°; C6-S7-C8-C9 -73°; S7-C8-C9-O10 -75°,0.025

**O=CCOCBr**

conformer,shape,relative energy (eV)
1,O1-C2-C3-O4 5°; C2-C3-O4-C5 -71°; C3-O4-C5-Br6 -71°,0.000
2,O1-C2-C3-O4 171°; C2-C3-O4-C5 -178°; C3-O4-C5-Br6 -72°,0.018
3,O1-C2-C3-O4 168°; C2-C3-O4-C5 -76°; C3-O4-C5-Br6 -74°,0.055

**CS[C@@H]1NC[C@H](C(C)C)O1**

conformer,shape,relative energy (eV)
1,C1-S2-C3-N4 167°; C5-C6-C7-C8 -175°,0.000
2,C1-S2-C3-N4 -64°; C5-C6-C7-C8 -174°,0.015
3,C1-S2-C3-N4 172°; C5-C6-C7-C8 66°,0.062
4,C1-S2-C3-N4 -66°; C5-C6-C7-C8 65°,0.065
5,C1-S2-C3-N4 172°; C5-C6-C7-C8 -60°,0.066

**ClCNCc1ccccc1**

conformer,shape,relative energy (eV)
1,Cl1-C2-N3-C4 61°; C2-N3-C4-C5 62°; N3-C4-C5-C6 -121°,0.000
2,Cl1-C2-N3-C4 -62°; C2-N3-C4-C5 -177°; N3-C4-C5-C6 62°,0.023
3,Cl1-C2-N3-C4 70°; C2-N3-C4-C5 -78°; N3-C4-C5-C6 116°,0.137
4,Cl1-C2-N3-C4 -75°; C2-N3-C4-C5 -57°; N3-C4-C5-C6 98°,0.214
5,Cl1-C2-N3-C4 -81°; C2-N3-C4-C5 179°; N3-C4-C5-C6 -59°,0.229